Distorted molecules, calculated positions (Å) and forces (eV/Å, ±0.009). Atoms in the order of the SMILES, hydrogens last

**c1ccc(OC2CCCC2)cc1**

Energy above the relaxed shape: 2.364 eV

atom  x (Å)   y (Å)   z (Å)   Fx (eV/Å)  Fy (eV/Å)  Fz (eV/Å)
C1    -1.234  -2.781  2.512   0.036      0.007      -0.024
C2    -1.955  -1.749  1.932   0.006      -0.034     -0.013
C3    -1.404  -0.969  0.916   -0.029     0.157      -0.099
C4    -0.109  -1.234  0.474   -0.264     0.388      0.178
O5    0.524   -0.556  -0.518  2.708      -0.861     0.800
C6    0.119   0.629   -1.051  -10.720    -5.387     -2.094
C7    0.692   0.957   -2.319  2.702      0.875      -0.889
C8    1.689   1.922   -1.687  1.070      1.075      -0.842
C9    0.798   2.753   -0.762  0.304      1.032      0.241
C10   -0.248  1.756   -0.223  1.729      1.689      1.695
C11   0.624   -2.270  1.058   0.035      -0.006     -0.093
C12   0.063   -3.036  2.067   -0.065     0.004      -0.035
H13   -1.670  -3.376  3.299   0.005      -0.009     0.019
H14   -2.959  -1.533  2.270   0.001      -0.002     -0.006
H15   -1.985  -0.166  0.490   0.068      -0.004     -0.025
H16   -1.155  0.163   -1.465  2.344      1.217      0.685
H17   0.067   1.491   -3.038  -0.278     -0.162     0.476
H18   1.140   0.101   -2.820  -0.004     0.014      0.083
H19   2.422   1.360   -1.107  0.024      -0.023     0.000
H20   2.225   2.526   -2.417  0.153      0.149      0.120
H21   0.303   3.532   -1.344  0.026      0.014      0.001
H22   1.351   3.245   0.036   0.080      0.083      -0.049
H23   -0.019  1.449   0.796   -0.008     0.369      0.298
H24   -1.249  2.186   -0.213  0.034      -0.578     -0.436
H25   1.626   -2.457  0.702   0.019      0.003      0.004
H26   0.638   -3.837  2.508   0.023      -0.010     0.007

**CSc1cccnc1P(C)(C)=O**

Energy above the relaxed shape: 9.678 eV

atom  x (Å)   y (Å)   z (Å)   Fx (eV/Å)  Fy (eV/Å)  Fz (eV/Å)
C1    -2.944  -0.761  0.777   -0.308     -5.324     -3.076
S2    -1.922  -0.987  -0.860  -4.481     1.967      -0.701
C3    -0.336  -1.145  -0.330  -3.931     -6.166     -0.904
C4    -0.167  -2.595  -0.366  13.311     5.713      2.908
C5    1.359   -2.955  -0.198  -5.608     9.236      1.088
C6    2.158   -1.800  0.405   -14.338    -1.810     -6.521
N7    1.806   -0.578  0.394   -3.578     4.028      0.436
C8    0.396   -0.176  0.083   6.580      2.313      0.676
P9    -0.079  1.701   0.120   21.315     -4.599     -17.406
C10   1.441   2.422   0.725   -0.448     -1.544     3.642
C11   -0.043  2.211   -1.701  0.323      -5.985     2.232
O12   -0.948  1.871   1.008   -20.514    3.951      17.650
H13   -2.381  -0.056  1.214   1.183      2.574      2.186
H14   -2.864  -1.852  1.187   -0.300     2.320      -0.160
H15   -3.956  -0.564  0.417   0.345      0.327      0.440
H16   -0.670  -3.322  -0.682  -5.101     -5.099     -2.453
H17   1.652   -3.796  0.136   2.059      -6.550     1.256
H18   2.986   -1.841  0.661   13.864     -2.047     4.160
H19   1.573   1.978   1.856   -0.213     0.805      -2.780
H20   1.285   3.477   0.931   0.413      0.208      -0.721
H21   2.229   2.042   0.133   1.317      0.454      -0.465
H22   -0.803  1.434   -1.899  -0.673     1.131      -1.153
H23   0.865   1.667   -2.137  -0.815     1.740      0.611
H24   -0.268  3.207   -1.729  -0.397     2.357      -0.943

**CN(C)/C=C\C(=O)OCCN**

Energy above the relaxed shape: 1.617 eV

atom  x (Å)   y (Å)   z (Å)   Fx (eV/Å)  Fy (eV/Å)  Fz (eV/Å)
C1    -1.473  0.891   1.431   -1.772     3.643      2.022
N2    -2.257  1.105   0.280   -0.772     -0.688     -4.614
C3    -3.476  1.974   0.242   1.765      1.049      1.836
C4    -1.910  0.489   -0.975  -2.484     2.850      3.017
C5    -0.751  -0.033  -1.326  0.480      -2.345     -2.919
C6    0.551   0.151   -0.754  -1.041     -3.443     -2.808
O7    0.892   0.968   -0.003  1.604      3.011      2.770
O8    1.384   -0.800  -1.324  2.328      1.283      1.577
C9    2.805   -0.588  -0.791  -0.277     -5.269     -1.232
C10   3.000   -1.397  0.557   -2.659     1.036      0.620
N11   2.686   -2.889  0.562   -2.332     2.409      0.232
H12   -2.231  0.955   2.258   0.849      -0.366     -0.185
H13   -1.014  -0.035  1.424   1.024      -1.661     -0.069
H14   -0.774  1.754   1.602   -0.208     -1.124     -0.080
H15   -3.241  3.080   0.505   -0.022     -1.610     -0.856
H16   -4.113  1.698   1.088   -0.300     -0.333     -0.392
H17   -3.958  1.915   -0.731  0.020      -0.071     0.292
H18   -2.768  0.607   -1.640  0.443      -0.674     -0.119
H19   -0.741  -0.684  -2.278  -0.104     1.287      1.575
H20   3.444   -1.189  -1.559  -1.100     1.467      0.969
H21   3.063   0.424   -0.737  0.170      1.390      0.113
H22   2.288   -0.875  1.310   0.958      -1.131     -1.090
H23   3.971   -1.177  0.975   0.492      -0.372     -0.223
H24   3.153   -3.315  -0.175  1.822      -0.882     -1.487
H25   1.709   -3.003  0.166   1.115      0.542      1.055

**C/C(=C\C=O)CC#N**

Energy above the relaxed shape: 0.183 eV

atom  x (Å)   y (Å)   z (Å)   Fx (eV/Å)  Fy (eV/Å)  Fz (eV/Å)
C1    -0.958  -1.060  -0.291  1.162      0.465      1.243
C2    -0.076  0.134   0.002   0.633      0.361      1.310
C3    0.598   0.422   1.163   -1.930     -2.811     -1.092
C4    0.582   -0.447  2.357   -0.490     0.159      -0.375
O5    1.197   -0.156  3.355   0.152      -0.125     0.233
C6    0.020   1.141   -1.106  0.574      -0.828     -1.252
C7    0.512   0.508   -2.383  -0.804     1.080      2.034
N8    0.846   0.010   -3.357  0.450      -0.619     -1.158
H9    -1.928  -0.705  -0.515  -1.122     0.289      -0.371
H10   -0.562  -1.570  -1.144  0.133      -0.426     -0.507
H11   -1.028  -1.736  0.558   0.044      -0.025     -0.180
H12   1.224   1.234   1.264   1.120      1.846      -0.018
H13   -0.059  -1.354  2.319   0.270      0.173      0.056
H14   0.681   1.949   -0.852  0.290      0.302      0.118
H15   -0.945  1.560   -1.335  -0.480     0.159      -0.041

**NCC(O)(O)CC1CC1**

Energy above the relaxed shape: 0.395 eV

atom  x (Å)   y (Å)   z (Å)   Fx (eV/Å)  Fy (eV/Å)  Fz (eV/Å)
N1    -2.883  -1.326  -0.790  -0.604     -0.022     -1.284
C2    -2.256  -0.319  -0.012  2.319      -0.450     2.392
C3    -0.706  -0.483  -0.208  -0.916     -1.026     1.270
O4    -0.470  -0.113  -1.509  -0.034     0.463      -1.170
O5    -0.350  -1.846  -0.009  -0.640     -0.033     -0.282
C6    0.104   0.339   0.779   1.008      -1.437     1.130
C7    1.620   0.182   0.570   -0.774     1.462      -0.295
C8    2.553   1.261   1.056   -1.831     0.179      -1.461
C9    2.299   1.090   -0.458  2.198      -2.580     2.049
H10   -2.825  -1.046  -1.767  -0.044     -0.275     0.113
H11   -3.862  -1.401  -0.572  -0.198     -0.088     0.079
H12   -2.427  -0.546  1.072   0.009      0.266      -0.856
H13   -2.453  0.727   -0.165  -0.611     0.486      -0.479
H14   0.461   -0.242  -1.692  0.207      -0.038     -0.003
H15   -1.086  -2.371  -0.404  0.582      0.606      0.340
H16   -0.181  1.355   0.667   -0.193     1.072      -0.017
H17   -0.109  0.008   1.836   -0.071     0.318      -1.081
H18   1.980   -0.803  0.681   0.279      -0.923     -0.101
H19   3.480   0.956   1.440   1.013      -0.153     0.425
H20   2.069   2.124   1.483   0.196      0.102      0.273
H21   3.148   0.647   -1.006  -0.730     0.478      0.111
H22   1.698   1.781   -0.915  -1.164     1.593      -1.152

**C=CCOC(=O)/C=C\C#CC**

Energy above the relaxed shape: 1.798 eV

atom  x (Å)   y (Å)   z (Å)   Fx (eV/Å)  Fy (eV/Å)  Fz (eV/Å)
C1    1.874   -0.979  -1.011  -4.937     0.937      3.918
C2    1.245   -0.554  -2.063  0.362      1.176      -4.144
C3    -0.145  0.085   -2.276  -0.244     -9.339     3.061
O4    -0.831  0.034   -0.971  2.871      0.202      -1.069
C5    -2.078  0.368   -0.988  -1.048     0.303      0.934
O6    -2.694  0.601   -1.993  -0.681     0.254      -0.293
C7    -2.643  0.444   0.404   -3.764     -0.080     -6.979
C8    -2.050  0.391   1.498   2.334      0.894      7.721
C9    -0.654  0.326   1.785   1.875      -0.174     0.539
C10   0.512   0.300   2.173   -2.764     -0.109     -0.629
C11   1.897   0.196   2.524   -0.319     2.630      2.503
H12   1.210   -0.943  -0.062  1.569      -0.108     -1.266
H13   2.800   -1.359  -0.941  3.003      -1.261     -0.154
H14   1.851   -0.642  -3.031  -1.132     0.378      1.065
H15   -0.107  0.936   -2.714  0.005      5.866      -2.354
H16   -0.716  -0.677  -2.942  0.815      1.504      0.836
H17   -3.717  0.541   0.315   -0.028     0.134      0.409
H18   -2.657  0.607   2.458   0.833      -0.677     -1.611
H19   2.162   0.842   3.454   -0.545     -1.136     -1.488
H20   2.460   0.565   1.736   1.278      0.702      -1.489
H21   2.185   -0.778  2.707   0.517      -2.099     0.490

**CC(=O)[C@@H]1CCC[C@@H]1N[N+](=O)[O-]**

Energy above the relaxed shape: 3.144 eV

atom  x (Å)   y (Å)   z (Å)   Fx (eV/Å)  Fy (eV/Å)  Fz (eV/Å)
C1    1.845   2.009   -0.464  -3.165     -0.278     1.428
C2    1.115   0.624   -0.210  7.663      1.184      -1.612
O3    1.881   -0.349  -0.241  -1.410     -0.033     0.308
C4    -0.235  0.616   -0.027  -6.908     0.699      -0.374
C5    -0.543  0.720   1.501   -1.492     3.135      0.231
C6    -0.195  -0.583  2.090   -2.698     -2.929     0.759
C7    -0.642  -1.630  0.897   1.592      -0.324     3.230
C8    -0.924  -0.869  -0.285  -2.736     6.094      -1.392
N9    -0.522  -1.448  -1.458  1.182      -2.399     -1.811
N10   -0.692  -0.830  -2.779  -2.191     1.305      7.674
O11   0.112   -1.181  -3.514  2.519      -0.935     -4.736
O12   -1.591  0.006   -2.768  0.289      -0.385     -1.550
H13   2.872   1.967   -0.383  2.167      -0.821     -0.085
H14   1.559   2.302   -1.475  -0.155     0.587      0.308
H15   1.562   2.701   0.381   -0.310     -0.194     -1.348
H16   -0.796  1.500   -0.733  1.582      -2.395     2.129
H17   -1.697  0.973   1.633   2.376      -0.584     -0.351
H18   0.021   1.532   2.052   -0.665     -0.511     -0.867
H19   -1.006  -0.758  3.039   3.016      0.220      -2.147
H20   0.909   -0.733  2.247   -1.347     0.198      0.441
H21   -1.544  -2.120  1.122   -0.792     -1.058     0.866
H22   0.183   -2.337  0.820   -0.224     -0.089     -0.374
H23   -2.050  -0.587  -0.410  1.793      -0.577     0.553
H24   0.429   -1.782  -1.285  -0.086     0.090      -1.281

**C=C[C@@H]1O[C@@H]1S(C)(=O)=O**

Energy above the relaxed shape: 0.376 eV

atom  x (Å)   y (Å)   z (Å)   Fx (eV/Å)  Fy (eV/Å)  Fz (eV/Å)
C1    2.481   1.789   1.081   -0.023     -0.027     0.025
C2    1.346   1.106   0.932   0.020      0.036      -0.025
C3    0.587   1.191   -0.327  0.025      0.019      0.020
O4    -0.854  1.263   -0.251  -0.011     0.007      0.006
C5    -0.279  0.143   -0.888  -0.014     -0.051     -0.019
S6    -0.544  -1.443  -0.122  -0.005     0.035      0.163
C7    -2.269  -1.677  -0.411  1.061      0.212      6.177
O8    -0.345  -1.353  1.292   0.021      -0.009     -0.039
O9    0.193   -2.386  -0.909  -0.016     -0.001     -0.025
H10   3.052   1.734   1.995   -0.007     0.000      -0.012
H11   2.869   2.415   0.288   0.009      0.012      -0.015
H12   0.950   0.477   1.713   -0.011     -0.014     0.017
H13   1.003   1.872   -1.063  0.000      -0.005     -0.003
H14   -0.409  0.075   -1.964  0.002      0.004      -0.003
H15   -2.429  -1.709  -1.353  -1.100     -0.219     -6.444
H16   -2.520  -2.628  0.051   0.015      0.018      0.089
H17   -2.812  -0.865  0.064   0.030      -0.017     0.087